**Calculated isomers (gas phase, 298.15 K)**

C11H14ClNO (±0.2 kcal/mol)

| isomer | relative enthalpy (kcal/mol) |
| --- | --- |
| CC(C)C/C(=N/O)c1ccc(Cl)cc1 | 1.5 |
| CC(C)C/C(=N\O)c1ccc(Cl)cc1 | 0.0 |

C9H13N (±0.5 kcal/mol)

| isomer | relative enthalpy (kcal/mol) |
| --- | --- |
| C#C/C(=C\N(C)C)C1CC1 | 83.1 |
| C#CC1=CCC[C@H]1N(C)C | 62.7 |
| N#C[C@H]1CC[C@@H]1C1CCC1 | 40.3 |
| C=CC[C@H]1CC[C@@H]1CC#N | 35.2 |
| CC(C)/C(=C\C#N)C1CC1 | 34.1 |
| C=C(C)[C@H]1CC[C@@H]1CC#N | 32.5 |
| NCC1=C[C@H]2C=CC[C@@H]1C2 | 28.1 |
| N#C[C@H]1CC[C@H](C2CC2)C1 | 24.8 |
| C=CC[C@H]1CC[C@H](C#N)C1 | 18.9 |
| C=C[C@H]1CC[C@H](CC#N)C1 | 17.9 |
| C=C(C)[C@H]1CC[C@@H](C#N)C1 | 16.2 |
| N#C[C@H]1C[C@H]2CCC[C@@H]1C2 | 0.0 |

C4H9BrN2O2 (±0.4 kcal/mol)

| isomer | relative enthalpy (kcal/mol) |
| --- | --- |
| NCCC[C@H](Br)[N+](=O)[O-] | 87.0 |
| NC[C@H](N)C(=O)OCBr | 23.2 |
| COCNC(=O)NCBr | 18.4 |
| N[C@H](CO)C(=O)NCBr | 13.9 |
| NCCOC(=O)NCBr | 12.5 |
| CC(=O)NC[C@](N)(O)Br | 0.0 |

C13H17N2PS (±0.7 kcal/mol)

| isomer | relative enthalpy (kcal/mol) |
| --- | --- |
| CP(C)c1c(NN)csc1Cc1ccccc1 | 8.2 |
| Cc1cc(P(C)C)ccc1CCc1cnns1 | 0.0 |